## Enthalpies of isomers, computed (gas phase, 298.15 K, ±1 kJ/mol)

### C9H15NO3

isomer	relative enthalpy (kJ/mol)
CC(C)(C)NC(=O)[C@@H]1C[C@@H]1C(=O)O	12
CC(C)(C)NC(=O)[C@@H]1C[C@H]1C(=O)O	0

### C6H17NSi

isomer	relative enthalpy (kJ/mol)
CC(C)[SiH2]CN(C)C	149
CC(C)[C@@H](CN)C[SiH3]	122
CC(C)C[C@@H]([SiH3])CN	120
CC(C)C[SiH2]N(C)C	64
C[C@@H](CN)[Si](C)(C)C	0

### C4H9BrO2S2

isomer	relative enthalpy (kJ/mol)
C[S@](=O)C[C@H](Br)[S@@](C)=O	5
C[S@@](=O)C[C@@H](Br)[S@@](C)=O	5
C[S@](=O)C[C@@H](Br)[S@@](C)=O	3
C[S@@](=O)C[C@H](Br)[S@@](C)=O	0